A distorted molecule: calculated positions (Å) and forces (eV/Å, ±0.009); atoms in the order of the SMILES, hydrogens last

C=C[C@H](CCO)O/C=C\CO

Energy above the relaxed shape: 0.209 eV

atom x y z Fx Fy Fz
C1 0.824 0.067 -3.326 0.027 0.011 -0.012
C2 0.994 0.691 -2.162 -0.028 -0.015 -0.018
C3 0.062 0.544 -1.002 -0.002 -0.017 0.007
C4 -0.592 1.853 -0.606 -0.010 0.001 -0.004
C5 -1.366 1.745 0.703 -0.015 0.014 -0.020
O6 -2.249 0.640 0.705 0.027 -0.018 0.026
O7 0.775 0.080 0.162 0.002 0.014 0.012
C8 1.117 -1.232 0.120 0.019 0.003 -0.043
C9 1.019 -1.992 1.212 0.096 0.007 0.033
C10 0.423 -1.466 2.481 -0.623 -0.554 -0.179
O11 -1.036 -1.441 2.391 2.367 5.185 1.586
H12 1.505 0.216 -4.152 -0.015 -0.006 0.015
H13 -0.012 -0.602 -3.483 -0.003 0.001 0.002
H14 1.835 1.358 -2.012 0.012 0.009 0.005
H15 -0.718 -0.185 -1.233 0.008 0.011 -0.002
H16 0.168 2.633 -0.509 0.002 0.006 -0.005
H17 -1.263 2.143 -1.417 0.009 -0.004 0.015
H18 -1.956 2.652 0.842 0.002 0.001 0.001
H19 -0.666 1.674 1.536 0.012 -0.001 0.013
H20 -1.847 -0.052 1.248 -0.032 -0.023 -0.012
H21 1.482 -1.604 -0.832 -0.011 0.004 0.020
H22 1.351 -3.019 1.154 -0.011 0.005 0.003
H23 0.708 -2.089 3.330 0.005 0.042 -0.019
H24 0.759 -0.451 2.674 -0.324 0.031 -0.027
H25 -1.345 -2.233 2.153 -1.513 -4.705 -1.394